## Tautomers (computed, gas phase, 298.15 K, machine-learned potential, ±0.5 kcal/mol)

tautomer A	tautomer B	ΔH (A to B) (kcal/mol)	ΔG (A to B) (kcal/mol)
CS(=O)(=O)CNC(O)C(=N)O	CS(=O)(=O)CNC(=O)C(N)O	-17.7	-17.9
CS(=O)(=O)CNC(O)=C(N)O	CS(=O)(=O)CNC(=O)C(N)O	-25.2	-25.7
CS(=O)(=O)CN=C(O)C(N)O	CS(=O)(=O)CNC(=O)C(N)O	-13.5	-13.6
CS(=O)(=O)CNC(O)C(N)=O	CS(=O)(=O)CNC(=O)C(N)O	-2.8	-3.3
CS(=O)(=O)CN=C(O)C(N)S	CS(=O)(=O)CNC(=O)C(N)S	-13.8	-14.0
CS(=O)(=O)CNC(O)C(N)=S	CS(=O)(=O)CNC(=O)C(N)S	-9.1	-9.8
CS(=O)(=O)CNC(O)C(=N)S	CS(=O)(=O)CNC(=O)C(N)S	-18.8	-18.9
CS(=O)(=O)CNC(O)=C(N)S	CS(=O)(=O)CNC(=O)C(N)S	-18.1	-18.5